**Heats of reaction, computed (isolated molecules, 298.15 K, machine-learned potential, ±3 kJ/mol)**

reaction	type	heat of reaction (kJ/mol)
C=CCNC(=O)OCS(C)(=O)=O + ClCl -> C=CCNC(=O)OC(Cl)S(C)(=O)=O + Cl	chlorination of a saturated carbon	-107.6
C=CCNC(=O)OCS(C)(=O)=O + ClCl -> C=CC(Cl)NC(=O)OCS(C)(=O)=O + Cl	chlorination of a saturated carbon	-124.3
C=CCNC(=O)OCS(C)(=O)=O + O -> C=CCNC(=O)O + CS(=O)(=O)CO	hydrolysis of the C(=O)-O bond	0.1
C=CCNC(=O)OCS(C)(=O)=O + BrBr -> CS(=O)(=O)COC(=O)NCC(Br)CBr	addition of bromine to the C=C bond	-130.5
C=CCNC(=O)OCSC + Cl -> CSCOC(=O)NCCCCl	addition of hydrogen chloride to the C=C bond	-65.2
C=CCNC(=O)OCSC + O -> C=CCN + CSCOC(=O)O	hydrolysis of the C(=O)-N bond	39.6
C=CCNC(=O)OCSC + BrBr -> CSCOC(=O)NCC(Br)CBr	addition of bromine to the C=C bond	-123.3
C=CCNC(=O)OCSC + C -> C=CC + CNC(=O)OCSC	exchange of groups with methane	18.7
C=CCNC(=O)OCc1ccccc1 + Br -> O=C(NCCCBr)OCc1ccccc1	addition of hydrogen bromide to the C=C bond	-77.1
C=CCNC(=O)OCc1ccccc1 + O -> C=CCNC(=O)O + OCc1ccccc1	hydrolysis of the C(=O)-O bond	17.6
C=CCNC(=O)OCc1ccccc1 + C -> C=C + CCNC(=O)OCc1ccccc1	exchange of groups with methane	18.8
C=CCNC(=O)OCc1ccccc1 + Cl -> O=C(NCCCCl)OCc1ccccc1	addition of hydrogen chloride to the C=C bond	-67.8
C=CCOC(=O)NCBr + C=CC=C -> O=C(NCBr)OCC1CC=CCC1	Diels-Alder reaction with 1,3-butadiene	-176.7
C=CCOC(=O)NCBr + Br -> O=C(NCBr)OCCCBr	addition of hydrogen bromide to the C=C bond	-82.1
C=CCOC(=O)NCBr + ClCl -> C=CCOC(=O)NC(Cl)Br + Cl	chlorination of a saturated carbon	-106.9
C=CCOC(=O)NCBr + ClCl -> C=CC(Cl)OC(=O)NCBr + Cl	chlorination of a saturated carbon	-123.4
C=CCOC(=O)NCC(=O)O + Cl -> O=C(O)CNC(=O)OCCCCl	addition of hydrogen chloride to the C=C bond	-67.0
C=CCOC(=O)NCC(=O)O + O -> C=CCO + O=C(O)CNC(=O)O	hydrolysis of the C(=O)-O bond	12.5
C=CCOC(=O)NCC(=O)O + O -> O=C(O)CNC(=O)OCCCO	addition of water to the C=C bond	-43.7
C=CCOC(=O)NCC(=O)O + C -> C=C + CCOC(=O)NCC(=O)O	exchange of groups with methane	13.2
C=CCOC(=O)NCC(=O)OC + O -> C=CCOC(=O)O + COC(=O)CN	hydrolysis of the C(=O)-N bond	32.9
C=CCOC(=O)NCC(=O)OC + C -> C=C + CCOC(=O)NCC(=O)OC	exchange of groups with methane	14.2
C=CCOC(=O)NCC(=O)OC + ClCl -> C=CC(Cl)OC(=O)NCC(=O)OC + Cl	chlorination of a saturated carbon	-127.5
C=CCOC(=O)NCC(=O)OC + Br -> COC(=O)CNC(=O)OCCCBr	addition of hydrogen bromide to the C=C bond	-77.0